Bond lengths and angles (calculated, gas phase, atoms numbered as in the SMILES, hydrogens last)

**ON/C(=C/n1cncc1Cl)C1CCCC1**

bond     length (Å)
O1-N2    1.417
N2-C3    1.402
C3=C4    1.340
C4-N5    1.422
N5:C6    1.364
C6:N7    1.312
N7:C8    1.374
C8:C9    1.366
C9-Cl10  1.703
C3-C11   1.501
C11-C12  1.538
C12-C13  1.543
C13-C14  1.547
C14-C15  1.530
C9:N5    1.377
C15-C11  1.532

angle       value (degrees)
O1-N2-C3    112.7
N2-C3-C4    121.9
N2-C3-C11   114.0
C4-C3-C11   123.8
C3-C4-N5    120.2
C4-N5-C6    127.1
C4-N5-C9    127.5
C6-N5-C9    105.4
N5-C6-N7    112.7
C6-N7-C8    105.4
N7-C8-C9    109.6
C8-C9-Cl10  131.3
C8-C9-N5    107.0
Cl10-C9-N5  121.7

**ON/C(=C\n1cncc1Cl)C1CCCC1**

bond     length (Å)
O1-N2    1.430
N2-C3    1.409
C3=C4    1.340
C4-N5    1.417
N5:C6    1.370
C6:N7    1.310
N7:C8    1.375
C8:C9    1.365
C9-Cl10  1.701
C3-C11   1.496
C11-C12  1.526
C12-C13  1.527
C13-C14  1.540
C14-C15  1.546
C9:N5    1.378
C15-C11  1.542

angle       value (degrees)
O1-N2-C3    110.7
N2-C3-C4    121.2
N2-C3-C11   115.8
C4-C3-C11   122.8
C3-C4-N5    122.5
C4-N5-C6    128.0
C4-N5-C9    126.6
C6-N5-C9    105.3
N5-C6-N7    112.5
C6-N7-C8    105.6
N7-C8-C9    109.6
C8-C9-Cl10  131.6
C8-C9-N5    107.0
Cl10-C9-N5  121.4

**ON[C@@H](Cc1cc(Cl)ccn1)c1ccsc1**

bond     length (Å)
O1-N2    1.432
N2-C3    1.461
C3-C4    1.543
C4-C5    1.500
C5:C6    1.394
C6:C7    1.385
C7-Cl8   1.725
C7:C9    1.386
C9:C10   1.388
C10:N11  1.334
C3-C12   1.501
C12:C13  1.426
C13:C14  1.365
C14:S15  1.710
S15:C16  1.711
N11:C5   1.341
C16:C12  1.370

angle       value (degrees)
O1-N2-C3    108.6
N2-C3-C4    109.1
N2-C3-C12   108.3
C4-C3-C12   111.7
C3-C4-C5    112.3
C4-C5-C6    121.1
C4-C5-N11   116.5
C6-C5-N11   122.4
C5-C6-C7    118.3
C6-C7-Cl8   120.0
C6-C7-C9    120.0
Cl8-C7-C9   120.0
C7-C9-C10   117.3
C9-C10-N11  124.0

**ON[C@@H](Cc1cnsc1)[C@@H](O)[C@H]1C[C@H]2CC[C@@H](O)[C@@]2(Br)S1**

bond      length (Å)
O1-N2     1.438
N2-C3     1.466
C3-C4     1.537
C4-C5     1.501
C5:C6     1.422
C6:N7     1.317
N7:S8     1.642
S8:C9     1.697
C3-C10    1.530
C10-O11   1.414
C10-C12   1.522
C12-C13   1.530
C13-C14   1.529
C14-C15   1.545
C15-C16   1.545
C16-C17   1.522
C17-O18   1.412
C17-C19   1.541
C19-Br20  1.966
C19-S21   1.798
C9:C5     1.371
S21-C12   1.832
C19-C14   1.537

angle       value (degrees)
O1-N2-C3    108.0
N2-C3-C4    113.4
N2-C3-C10   106.6
C4-C3-C10   114.5
C3-C4-C5    113.4
C4-C5-C6    124.5
C4-C5-C9    126.6
C6-C5-C9    108.9
C5-C6-N7    117.2
C6-N7-S8    108.8
N7-S8-C9    95.5
S8-C9-C5    109.6
C3-C10-O11  109.3
C3-C10-C12  114.8

**ONC(F)(F)[C@@H]1CC[C@@H](CCl)C1**

bond      length (Å)
O1-N2     1.425
N2-C3     1.433
C3-F4     1.367
C3-F5     1.359
C3-C6     1.504
C6-C7     1.529
C7-C8     1.525
C8-C9     1.537
C9-C10    1.516
C10-Cl11  1.794
C9-C12    1.547
C12-C6    1.534

angle      value (degrees)
O1-N2-C3   108.1
N2-C3-F4   111.3
N2-C3-F5   104.6
N2-C3-C6   114.1
F4-C3-F5   105.4
F4-C3-C6   109.4
F5-C3-C6   111.7
C3-C6-C7   113.7
C3-C6-C12  113.3
C7-C6-C12  104.3
C6-C7-C8   102.1
C7-C8-C9   104.5
C8-C9-C10  114.0
C8-C9-C12  105.8

**ONC(F)(F)[C@@H]1CC[C@H](CCl)C1**

bond      length (Å)
O1-N2     1.425
N2-C3     1.433
C3-F4     1.360
C3-F5     1.367
C3-C6     1.507
C6-C7     1.548
C7-C8     1.529
C8-C9     1.525
C9-C10    1.509
C10-Cl11  1.790
C9-C12    1.532
C12-C6    1.542

angle      value (degrees)
O1-N2-C3   108.2
N2-C3-F4   104.5
N2-C3-F5   111.2
N2-C3-C6   114.4
F4-C3-F5   105.5
F4-C3-C6   111.4
F5-C3-C6   109.5
C3-C6-C7   112.3
C3-C6-C12  111.5
C7-C6-C12  105.9
C6-C7-C8   105.2
C7-C8-C9   103.2
C8-C9-C10  115.2
C8-C9-C12  102.5